# Bonds broken and formed (computed, isolated molecules, 298.15 K, bond dissociation enthalpies in kcal/mol, from a machine-learned potential, ±0.5 kcal/mol)

C#CC(C)Br + bromine (BrBr) -> CC(Br)Br + bromoacetylene (C#CBr)
Broken: C-C in C#CC(C)Br 120.7, Br-Br in bromine (BrBr) 46.0
Formed: C-Br in CC(Br)Br 65.8, C-Br in bromoacetylene (C#CBr) 95.3
ΔH = 166.7 - 161.1 = 5.6 kcal/mol

C=CC1CCCC1=O + hydrogen bromide (Br) -> C=CBr + cyclopentanone (O=C1CCCC1)
Broken: C-C in C=CC1CCCC1=O 92.0, Br-H in hydrogen bromide (Br) 87.2
Formed: C-Br in C=CBr 79.8, C-H in cyclopentanone (O=C1CCCC1) 91.8
ΔH = 179.2 - 171.6 = 7.6 kcal/mol